Computed bond strengths of CC(=C=O)[N+](=O)[O-] (gas phase, 298.15 K, from a machine-learned potential, ±0.019 eV)

bond: radicals formed | bond dissociation enthalpy (eV)
C-C: [CH3] + O=C=[C][N+](=O)[O-] | 4.450
C-H: [CH2]C(=C=O)[N+](=O)[O-] + [H] | 4.046
C-N: C[C]=C=O + O=[N+][O-] | 2.574